## Computed reaction enthalpies from bond strengths (isolated molecules, 298.15 K, bond dissociation enthalpies in kJ/mol, ±3 kJ/mol)

CS(=O)CC(=O)CC(O)c1ccccc1 + bromine (BrBr) → CS(=O)CC(=O)CC(O)(Br)c1ccccc1 + hydrogen bromide (Br)
Broken: C-H in CS(=O)CC(=O)CC(O)c1ccccc1 346, Br-Br in bromine (BrBr) 192
Formed: C-Br in CS(=O)CC(=O)CC(O)(Br)c1ccccc1 230, H-Br in hydrogen bromide (Br) 365
ΔH = 538 - 595 = -57 kJ/mol

Oc1ccccc1OCC1CCC2OC2CC1 + chlorine (ClCl) → Oc1cc(Cl)ccc1OCC1CCC2OC2CC1 + hydrogen chloride (Cl)
Broken: C-H in Oc1ccccc1OCC1CCC2OC2CC1 474, Cl-Cl in chlorine (ClCl) 242
Formed: C-Cl in Oc1cc(Cl)ccc1OCC1CCC2OC2CC1 404, H-Cl in hydrogen chloride (Cl) 431
ΔH = 716 - 835 = -119 kJ/mol